Calculated reaction thermochemistry (isolated molecules, 298.15 K, machine-learned potential, ±3 kJ/mol):

reaction: type; reaction enthalpy (kJ/mol); ΔG (kJ/mol)
- O=C(O)CCCC[N+](=O)[O-] + CN (methylamine) -> CNC(=O)CCCC[N+](=O)[O-] + O (water): condensation of the acid with methylamine; -29; -22
- O=C(O)CCCC[N+](=O)[O-] + C (methane) -> CCCCC[N+](=O)[O-] + O=CO (formic acid): exchange of groups with methane; 43; 33